Computed conformers of C=C(Br)/C=C/CN (isolated molecules, atoms numbered as in the SMILES, hydrogens last, ±0.004 eV)

conformer: shape | energy above the lowest (eV)
1: C1-C2-C4-C5 178°; C4-C5-C6-N7 -7°; C5-C6-N7-H14 173° | 0.000
2: C1-C2-C4-C5 -180°; C4-C5-C6-N7 0°; C5-C6-N7-H14 -59° | 0.005
3: C1-C2-C4-C5 180°; C4-C5-C6-N7 124°; C5-C6-N7-H14 175° | 0.014
4: C1-C2-C4-C5 179°; C4-C5-C6-N7 120°; C5-C6-N7-H14 57° | 0.073
5: C1-C2-C4-C5 41°; C4-C5-C6-N7 0°; C5-C6-N7-H14 -60° | 0.108

15
C=C(Br)/C=C/CN conformer 1, 0.000 eV
C -0.181 1.523 -2.551
C -0.721 0.648 -1.698
Br -2.376 -0.159 -2.163
C -0.115 0.276 -0.429
C -0.624 -0.569 0.472
C 0.044 -0.924 1.764
N 1.389 -0.373 1.865
H 0.761 1.990 -2.296
H -0.653 1.781 -3.485
H 0.831 0.762 -0.222
H -1.579 -1.043 0.281
H -0.551 -0.518 2.585
H 0.007 -2.015 1.873
H 1.763 -0.537 2.789
H 2.005 -0.843 1.214

15
C=C(Br)/C=C/CN conformer 2, 0.005 eV
C 0.278 0.603 -2.830
C -0.123 0.983 -1.614
Br -0.923 2.693 -1.421
C 0.014 0.158 -0.423
C -0.370 0.477 0.816
C -0.213 -0.408 2.021
N 0.406 -1.709 1.837
H 0.163 1.233 -3.697
H 0.734 -0.371 -2.951
H 0.480 -0.803 -0.613
H -0.834 1.441 0.992
H 0.360 0.137 2.775
H -1.200 -0.561 2.463
H -0.116 -2.263 1.172
H 1.344 -1.610 1.473

15
C=C(Br)/C=C/CN conformer 3, 0.014 eV
C -2.113 0.439 2.247
C -1.542 -0.267 1.267
Br -2.067 -2.072 1.024
C -0.531 0.271 0.369
C 0.085 -0.378 -0.625
C 1.118 0.257 -1.498
N 2.348 -0.532 -1.453
H -1.818 1.469 2.393
H -2.858 0.015 2.900
H -0.281 1.310 0.562
H -0.140 -1.419 -0.820
H 0.765 0.248 -2.531
H 1.246 1.305 -1.207
H 3.031 -0.162 -2.100
H 2.757 -0.484 -0.529

15
C=C(Br)/C=C/CN conformer 4, 0.073 eV
C -1.869 1.034 2.316
C -1.561 0.278 1.259
Br -2.752 -1.112 0.760
C -0.356 0.455 0.463
C 0.020 -0.275 -0.591
C 1.273 -0.027 -1.365
N 2.138 -1.210 -1.315
H -2.767 0.879 2.891
H -1.194 1.827 2.608
H 0.276 1.271 0.798
H -0.606 -1.097 -0.918
H 1.000 0.260 -2.389
H 1.815 0.811 -0.927
H 1.641 -2.015 -1.676
H 2.942 -1.078 -1.915